Conformers of CSc1csc(S)n1, computed (gas phase, atoms numbered as in the SMILES, hydrogens last, from a machine-learned potential, ±0.4 kJ/mol):

conformer: shape | ΔE (kJ/mol)
1: C1-S2-C3-C4 -141°; S5-C6-S7-H13 -174° | 0.0
2: C1-S2-C3-C4 -179°; S5-C6-S7-H13 2° | 2.2

13
CSc1csc(S)n1 conformer 1, 0.0 kJ/mol
C -0.8640 0.1148 -2.2349
S -0.6682 -1.4231 -1.3132
C 0.1575 -0.8108 0.1043
C 1.1667 -1.4734 0.7371
S 1.6256 -0.6213 2.1563
C 0.4512 0.5880 1.7714
S 0.2615 1.9866 2.8052
N -0.2446 0.3693 0.6958
H 0.1032 0.5100 -2.5328
H -1.3983 0.8404 -1.6304
H -1.4468 -0.1319 -3.1188
H 1.6518 -2.3860 0.4391
H -0.7957 2.4374 2.1208

13
CSc1csc(S)n1 conformer 2, 2.2 kJ/mol
C 1.2363 2.0649 0.8265
S 2.0211 0.7182 -0.0731
C 0.6494 -0.3419 -0.3290
C 0.7340 -1.5420 -0.9755
S -0.8158 -2.2779 -1.0299
C -1.4613 -0.9257 -0.1799
S -3.1452 -0.7622 0.2645
N -0.6029 0.0045 0.1220
H 0.8083 1.7080 1.7574
H 0.4681 2.5353 0.2218
H 2.0340 2.7747 1.0324
H 1.6010 -2.0122 -1.4051
H -3.5271 -1.9437 -0.2321